**Bond strengths, calculated (gas phase, 298.15 K, some bonds left out, ±0.5 kcal/mol)**

N=CC=CC1CCC1

bond: radicals formed, bond dissociation enthalpy (kcal/mol)
- C-C: [CH]=N + [CH]=CC1CCC1, 104.2
- C-C: [CH]=CC=N + [CH]1CCC1, 103.6
- N-H: [N]=CC=CC1CCC1 + [H], 91.0
- C-H: N=[C]C=CC1CCC1 + [H], 96.7
- C-H: N=C[C]=CC1CCC1 + [H], 106.5
- C-H: N=CC=[C]C1CCC1 + [H], 108.8
- C-H: N=CC=C[C]1CCC1 + [H], 81.6
- C-H: N=CC=CC1[CH]CC1 + [H], 100.7
- C-H: N=CC=CC1C[CH]C1 + [H], 100.4

CC(C)C1CC1CO

- C-C: [CH3] + C[CH]C1CC1CO, 87.1
- C-C: C[CH]C + OCC1[CH]C1, 97.7
- C-C: CC(C)C1[CH]C1 + [CH2]O, 96.5
- C-O: [CH2]C1CC1C(C)C + [OH], 91.9
- C-H: [CH2]C(C)C1CC1CO + [H], 101.8
- C-H: C[C](C)C1CC1CO + [H], 96.2
- C-H: CC(C)[C]1CC1CO + [H], 106.4
- C-H: CC(C)C1[CH]C1CO + [H], 109.0
- C-H: CC(C)C1C[C]1CO + [H], 107.5
- C-H: CC(C)C1CC1[CH]O + [H], 94.2
- O-H: CC(C)C1CC1C[O] + [H], 105.2

O=C(O)CCC(=O)S

- C-O: O=[C]CCC(=O)S + [OH], 110.3
- C-C: O=[C]O + [CH2]CC(=O)S, 93.8
- C-C: [CH2]C(=O)O + [CH2]C(=O)S, 82.1
- C-C: [CH2]CC(=O)O + O=[C]S, 82.0
- C-S: O=[C]CCC(=O)O + [SH], 75.1
- O-H: [O]C(=O)CCC(=O)S + [H], 110.8
- C-H: O=C(O)[CH]CC(=O)S + [H], 95.8
- C-H: O=C(S)[CH]CC(=O)O + [H], 94.0
- S-H: O=C(O)CCC(=O)[S] + [H], 88.9

FC(F)C1C=N1

- C-C: F[CH]F + [CH]1C=N1, 97.8
- C-H: F[C](F)C1C=N1 + [H], 99.3
- C-H: FC(F)[C]1C=N1 + [H], 105.0
- C-H: FC(F)C1[C]=N1 + [H], 103.2

O=CCC(S)CF

- C-C: [CH]=O + [CH2]C(S)CF, 83.2
- C-C: [CH2]C=O + FC[CH]S, 77.2
- C-S: O=CC[CH]CF + [SH], 74.8
- C-C: O=CC[CH]S + [CH2]F, 86.0
- C-F: [CH2]C(S)CC=O + [F], 112.8
- C-H: O=[C]CC(S)CF + [H], 89.8
- C-H: O=C[CH]C(S)CF + [H], 91.8
- C-H: O=CC[C](S)CF + [H], 93.5
- S-H: O=CCC([S])CF + [H], 87.4
- C-H: O=CCC(S)[CH]F + [H], 100.9

S=CCc1ccncc1

- C-C: [CH]=S + [CH2]c1ccncc1, 73.0
- C-C: [CH2]C=S + [c]1ccncc1, 82.2
- C-H: S=[C]Cc1ccncc1 + [H], 92.6
- C-H: S=C[CH]c1ccncc1 + [H], 74.7
- C-H: S=CCc1[c]cncc1 + [H], 113.2
- C-H: S=CCc1c[c]ncc1 + [H], 107.3

CC(=[N+]=[N-])S(C)=O

- C-C: [CH3] + CS(=O)[C]=[N+]=[N-], 84.1
- C-S: CC(=[N+]=[N-])[S]=O + [CH3], 50.9
- C-H: [CH2]C(=[N+]=[N-])S(C)=O + [H], 75.0
- C-H: [CH2]S(=O)C(C)=[N+]=[N-] + [H], 101.5